Geometry and vibrations, calculated (isolated molecules, Å, at the energy minimum)

O/C(=C\[SiH3])COC(F)(F)F, C4H7F3O2Si:

Vibrational wavenumbers, cm⁻¹: 13, 61, 95, 104, 130, 159, 202, 225, 358, 437, 475, 476, 528, 543, 615, 625, 651, 670, 701, 811, 813, 909, 954, 954, 966, 989, 1044, 1105, 1146, 1196, 1272, 1276, 1284, 1321, 1369, 1460, 1512, 1702, 2202, 2260, 2262, 3059, 3111, 3185, 3783
Zero-point energy: 3.038 eV
Entropy at 298.15 K (vibrations below 60 cm^-1 counted as 60): 440.9 J/(mol K)
Rotational constants (GHz): 2.444, 0.461, 0.419

17
O/C(=C\[SiH3])COC(F)(F)F
C -1.0969 1.3266 2.4618
F -1.9772 2.2480 2.0561
H 1.2351 0.2573 -2.3382
F -1.6751 0.5725 3.3765
H -0.3606 -1.4510 0.3106
O 0.9698 0.8831 -1.6563
H -0.5116 -3.0482 -2.4220
C 0.1467 -1.1110 -0.5826
C 0.3585 0.2082 -0.6478
O -0.6869 0.5341 1.4641
H 0.8542 1.7238 0.7537
Si 0.6521 -2.3374 -1.8620
F -0.0882 1.9899 3.0373
H 1.5964 -3.3284 -1.3149
H 1.3304 -1.6243 -2.9737
H -0.7094 1.9456 -0.0534
C -0.0371 1.2113 0.3907

O/C(=C/[SiH3])COc1ccccc1, C9H12O2Si:

Vibrational wavenumbers, cm⁻¹: 34, 57, 76, 138, 171, 216, 237, 264, 310, 374, 420, 436, 459, 492, 519, 552, 606, 630, 647, 672, 704, 764, 795, 807, 825, 836, 905, 921, 951, 967, 978, 982, 997, 1015, 1036, 1047, 1096, 1109, 1171, 1182, 1191, 1199, 1253, 1297, 1337, 1362, 1374, 1440, 1491, 1504, 1534, 1640, 1652, 1685, 2237, 2251, 2255, 3059, 3113, 3124, 3185, 3192, 3205, 3212, 3217, 3817
Zero-point energy: 5.097 eV
Entropy at 298.15 K (vibrations below 60 cm^-1 counted as 60): 449.6 J/(mol K)
Rotational constants (GHz): 1.258, 0.582, 0.475

24
O/C(=C/[SiH3])COc1ccccc1
H -0.8916 -1.4767 2.3987
H 3.2791 -0.4335 -2.4106
C -1.7165 0.1930 1.3502
H 2.6874 -0.7578 -0.0228
H -3.4979 0.7985 1.0684
C -0.0902 -0.5074 -2.6825
H 0.9664 0.6661 3.1975
H -1.4872 -1.8504 0.7770
C 1.9223 -0.6866 -0.7823
H 0.5847 2.9999 2.8360
C 2.2414 -0.5058 -2.1178
H 1.4854 -0.2736 -4.1191
C 1.2354 -0.4161 -3.0781
C -0.4288 -0.6865 -1.3414
H -1.4696 -0.7388 -1.0605
H 1.5362 1.6843 1.0879
C -0.9585 -1.1082 1.3764
O 0.3790 -0.9579 0.9471
C 0.5863 -0.7798 -0.3956
C -1.1839 1.3873 1.6285
O -3.0182 -0.0325 1.0111
H -0.8802 -0.4358 -3.4166
Si 0.5602 1.6683 2.1936
H -1.8411 2.2501 1.5551